Bond dissociation enthalpy by substituent, calculated (isolated molecules, 298.15 K, machine-learned potential, ±0.02 eV):

substituent: molecule; product; bond dissociation enthalpy (eV)
- methoxy: COc1cccc(NCN)c1; COc1cccc([NH])c1 + [CH2]N; 2.976
- tert-butyl: CC(C)(C)c1cccc(NCN)c1; CC(C)(C)c1cccc([NH])c1 + [CH2]N; 2.986
- isopropyl: CC(C)c1cccc(NCN)c1; CC(C)c1cccc([NH])c1 + [CH2]N; 2.988
- aminomethyl: NCNc1cccc(CN)c1; [CH2]N + [NH]c1cccc(CN)c1; 2.992
- hydroxymethyl: NCNc1cccc(CO)c1; [CH2]N + [NH]c1cccc(CO)c1; 2.993
- ethyl: CCc1cccc(NCN)c1; CCc1cccc([NH])c1 + [CH2]N; 2.994
- methylthio: CSc1cccc(NCN)c1; CSc1cccc([NH])c1 + [CH2]N; 2.996
- dimethylamino: CN(C)c1cccc(NCN)c1; CN(C)c1cccc([NH])c1 + [CH2]N; 2.997
- H: NCNc1ccccc1; [CH2]N + [NH]c1ccccc1; 2.997
- vinyl: C=Cc1cccc(NCN)c1; C=Cc1cccc([NH])c1 + [CH2]N; 3.006
- phenyl: NCNc1cccc(-c2ccccc2)c1; [CH2]N + [NH]c1cccc(-c2ccccc2)c1; 3.011
- benzyl: NCNc1cccc(Cc2ccccc2)c1; [CH2]N + [NH]c1cccc(Cc2ccccc2)c1; 3.014
- acetyl: CC(=O)c1cccc(NCN)c1; CC(=O)c1cccc([NH])c1 + [CH2]N; 3.031
- acetamido: CC(=O)Nc1cccc(NCN)c1; CC(=O)Nc1cccc([NH])c1 + [CH2]N; 3.033
- fluoro: NCNc1cccc(F)c1; [CH2]N + [NH]c1cccc(F)c1; 3.042
- chloro: NCNc1cccc(Cl)c1; [CH2]N + [NH]c1cccc(Cl)c1; 3.042
- carboxy: NCNc1cccc(C(=O)O)c1; [CH2]N + [NH]c1cccc(C(=O)O)c1; 3.049
- formyl: NCNc1cccc(C=O)c1; [CH2]N + [NH]c1cccc(C=O)c1; 3.051
- acetoxy: CC(=O)Oc1cccc(NCN)c1; CC(=O)Oc1cccc([NH])c1 + [CH2]N; 3.056
- cyano: N#Cc1cccc(NCN)c1; N#Cc1cccc([NH])c1 + [CH2]N; 3.084

- 2-thienyl: CCC(Cc1cccs1)(OC)OC; CCC([CH]c1cccs1)(OC)OC + [H]; 3.734
- phenyl: CCC(Cc1ccccc1)(OC)OC; CCC([CH]c1ccccc1)(OC)OC + [H]; 3.838
- acetyl: CCC(CC(C)=O)(OC)OC; CCC([CH]C(C)=O)(OC)OC + [H]; 4.124
- dihydroxyboryl: CCC(CB(O)O)(OC)OC; CCC([CH]B(O)O)(OC)OC + [H]; 4.142
- 2-hydroxyethyl: CCC(CCCO)(OC)OC; CCC([CH]CCO)(OC)OC + [H]; 4.201
- oxiranyl: CCC(CC1CO1)(OC)OC; CCC([CH]C1CO1)(OC)OC + [H]; 4.263
- 2-oxopropyl: CCC(CCC(C)=O)(OC)OC; CCC([CH]CC(C)=O)(OC)OC + [H]; 4.318
- H: CCC(C)(OC)OC; [CH2]C(CC)(OC)OC + [H]; 4.452

- chloro: O=C(CCl)CB(O)O; O=[C]CB(O)O + [CH2]Cl; 3.500
- hydroxy: O=C(CO)CB(O)O; O=[C]CB(O)O + [CH2]O; 3.644
- chloromethyl: O=C(CCCl)CB(O)O; O=[C]CB(O)O + [CH2]CCl; 3.651
- methyl: CCC(=O)CB(O)O; [CH2]C + O=[C]CB(O)O; 3.711
- hydroxymethyl: O=C(CCO)CB(O)O; O=[C]CB(O)O + [CH2]CO; 3.711
- H: CC(=O)CB(O)O; [CH3] + O=[C]CB(O)O; 3.736